Deprotonation enthalpies of C=CC1C(CN)OCOC1(C(=O)O)C(=O)c1nnon1 (calculated, isolated molecules, 298.15 K, from a machine-learned potential, ±0.7 kcal/mol):

| ion formed | atom | deprotonation enthalpy (kcal/mol) |
| --- | --- | --- |
| C=CC1C(CN)OCOC1(C(=O)[O-])C(=O)c1nnon1 | O | 319.8 |
| C=CC1C(C[NH-])OCOC1(C(=O)O)C(=O)c1nnon1 | N | 373.4 |